## Conformers, calculated (isolated molecules, atoms numbered as in the SMILES, hydrogens last, from a machine-learned potential, ±0.1 kcal/mol)

### CCC[C@](N)(C#N)c1ccc(N)cc1

conformer	shape	ΔE (kcal/mol)
1	C1-C2-C3-C4 176°; C2-C3-C4-N5 59°; C3-C4-N5-H22 178°; C3-C4-C8-C9 -80°; C10-C11-N12-H26 157°	0.00
2	C1-C2-C3-C4 177°; C2-C3-C4-N5 -63°; C3-C4-N5-H22 -59°; C3-C4-C8-C9 81°; C10-C11-N12-H26 157°	0.54
3	C1-C2-C3-C4 177°; C2-C3-C4-N5 -63°; C3-C4-N5-H22 -59°; C3-C4-C8-C9 -95°; C10-C11-N12-H26 27°	0.62
4	C1-C2-C3-C4 89°; C2-C3-C4-N5 -179°; C3-C4-N5-H22 -179°; C3-C4-C8-C9 -73°; C10-C11-N12-H26 -157°	1.00
5	C1-C2-C3-C4 64°; C2-C3-C4-N5 48°; C3-C4-N5-H22 177°; C3-C4-C8-C9 -79°; C10-C11-N12-H26 157°	1.94

### C#CCC(=O)/N=C\S(C)(=O)=O

conformer	shape	ΔE (kcal/mol)
1	C2-C3-C4-O5 175°; C3-C4-N6-C7 105°; N6-C7-S8-C9 85°	0.00
2	C2-C3-C4-O5 0°; C3-C4-N6-C7 -108°; N6-C7-S8-C9 -82°	0.44
3	C2-C3-C4-O5 -4°; C3-C4-N6-C7 107°; N6-C7-S8-C9 82°	0.44

18
C#CCC(=O)/N=C\S(C)(=O)=O conformer 1, 0.00 kcal/mol
C 1.08 -0.08 3.23
C 0.37 -0.72 2.50
C -0.48 -1.51 1.62
C -1.15 -0.73 0.50
O -1.81 -1.26 -0.36
N -1.09 0.67 0.60
C -0.34 1.39 -0.10
S 0.88 0.72 -1.25
C -0.07 0.44 -2.71
O 1.29 -0.55 -0.73
O 1.83 1.77 -1.49
H 1.71 0.49 3.87
H 0.09 -2.29 1.13
H -1.28 -1.99 2.18
H -0.35 2.48 -0.03
H -0.85 -0.28 -2.47
H -0.47 1.39 -3.05
H 0.63 0.04 -3.44

18
C#CCC(=O)/N=C\S(C)(=O)=O conformer 2, 0.44 kcal/mol
C -2.37 -1.72 2.75
C -2.19 -0.97 1.83
C -1.97 -0.05 0.72
C -0.62 0.62 0.76
O 0.23 0.47 1.60
N -0.47 1.61 -0.25
C 0.27 1.46 -1.26
S 1.12 -0.08 -1.68
C 2.57 -0.05 -0.68
O 0.27 -1.15 -1.23
O 1.49 0.03 -3.06
H -2.52 -2.39 3.56
H -2.03 -0.58 -0.24
H -2.73 0.73 0.70
H 0.41 2.25 -1.99
H 3.11 -0.97 -0.92
H 3.16 0.82 -0.95
H 2.27 -0.03 0.36

18
C#CCC(=O)/N=C\S(C)(=O)=O conformer 3, 0.44 kcal/mol
C -3.61 1.82 -0.41
C -2.48 1.57 -0.76
C -1.13 1.28 -1.19
C -0.70 -0.13 -0.89
O -1.33 -0.96 -0.29
N 0.53 -0.48 -1.51
C 1.61 -0.61 -0.88
S 1.83 -0.23 0.87
C 1.23 -1.67 1.69
O 3.24 -0.13 1.08
O 0.95 0.86 1.17
H -4.60 2.03 -0.10
H -0.41 1.94 -0.69
H -1.01 1.45 -2.26
H 2.52 -0.93 -1.38
H 0.18 -1.80 1.43
H 1.82 -2.53 1.38
H 1.35 -1.48 2.75

### CN(c1ccn[nH]1)[C@H]1C[C@H](C(C)(C)C)CNCC[C@@H]1N

conformer	shape	ΔE (kcal/mol)
1	C1-N2-C3-C4 9°; C1-N2-C8-C9 -34°; C9-C10-C11-C12 38°; C18-C19-N20-H48 170°	0.00
2	C1-N2-C3-C4 9°; C1-N2-C8-C9 -48°; C9-C10-C11-C12 -73°; C18-C19-N20-H48 61°	0.23
3	C1-N2-C3-C4 16°; C1-N2-C8-C9 -32°; C9-C10-C11-C12 164°; C18-C19-N20-H48 -51°; hydrogen bond N7-H···N20 2.21 Å	1.66
4	C1-N2-C3-C4 165°; C1-N2-C8-C9 -60°; C9-C10-C11-C12 -73°; C18-C19-N20-H48 -161°	2.37
5	C1-N2-C3-C4 -167°; C1-N2-C8-C9 -66°; C9-C10-C11-C12 -63°; C18-C19-N20-H48 67°	2.66

### CN(c1ccn[nH]1)[C@H]1C[C@@H](C(C)(C)C)CNCC[C@H]1N

conformer	shape	ΔE (kcal/mol)
1	C1-N2-C3-C4 -5°; C1-N2-C8-C9 94°; C9-C10-C11-C12 56°; C18-C19-N20-H48 48°; hydrogen bond N7-H···N20 1.94 Å; hydrogen bond N20-H···N16 2.16 Å	0.00
2	C1-N2-C3-C4 6°; C1-N2-C8-C9 -27°; C9-C10-C11-C12 58°; C18-C19-N20-H48 -63°; hydrogen bond N7-H···N20 2.27 Å	1.58
3	C1-N2-C3-C4 -71°; C1-N2-C8-C9 178°; C9-C10-C11-C12 178°; C18-C19-N20-H48 171°	3.44
4	C1-N2-C3-C4 -3°; C1-N2-C8-C9 -22°; C9-C10-C11-C12 -66°; C18-C19-N20-H48 -171°	3.86

### CN(c1ccn[nH]1)[C@H]1C[C@@H](C(C)(C)C)CNCC[C@@H]1N

conformer	shape	ΔE (kcal/mol)
1	C1-N2-C3-C4 -13°; C1-N2-C8-C9 73°; C9-C10-C11-C12 52°; C18-C19-N20-H48 20°; hydrogen bond N7-H···N20 2.03 Å	0.00
2	C1-N2-C3-C4 -5°; C1-N2-C8-C9 -64°; C9-C10-C11-C12 53°; C18-C19-N20-H48 -155°	2.64
3	C1-N2-C3-C4 10°; C1-N2-C8-C9 -51°; C9-C10-C11-C12 -57°; C18-C19-N20-H48 61°	3.05
4	C1-N2-C3-C4 18°; C1-N2-C8-C9 -34°; C9-C10-C11-C12 52°; C18-C19-N20-H48 53°	3.64
5	C1-N2-C3-C4 177°; C1-N2-C8-C9 -62°; C9-C10-C11-C12 54°; C18-C19-N20-H48 -45°	3.81

### NN[C@H](c1ccccc1)[C@H]1Cc2ccnnc2[C@H](N)[C@H](CO)C1

conformer	shape	ΔE (kcal/mol)
1	H24-N1-N2-C3 -86°; N1-N2-C3-C4 62°; N2-C3-C4-C5 99°; N2-C3-C10-C11 -176°; C17-C18-N19-H39 30°; hydrogen bond O22-H···N19 1.97 Å	0.00
2	H24-N1-N2-C3 84°; N1-N2-C3-C4 -69°; N2-C3-C4-C5 151°; N2-C3-C10-C11 -63°; C17-C18-N19-H39 55°; hydrogen bond O22-H···N19 2.01 Å	1.29
3	H24-N1-N2-C3 81°; N1-N2-C3-C4 -65°; N2-C3-C4-C5 123°; N2-C3-C10-C11 177°; C17-C18-N19-H39 56°	1.56
4	H24-N1-N2-C3 81°; N1-N2-C3-C4 59°; N2-C3-C4-C5 -89°; N2-C3-C10-C11 -174°; C17-C18-N19-H39 12°; hydrogen bond N19-H···N16 2.10 Å	2.02
5	H24-N1-N2-C3 -88°; N1-N2-C3-C4 -65°; N2-C3-C4-C5 120°; N2-C3-C10-C11 178°; C17-C18-N19-H39 176°; hydrogen bond N19-H···O22 2.23 Å	2.57